## Calculated proton affinities (isolated molecules, 298.15 K, ±2 kJ/mol)

### CC(CS)C(=O)O

ion formed,atom,proton affinity (kJ/mol)
CC(CS)C(O)=[OH+],O,833.8

### N#CCC(=O)Oc1ccccc1

ion formed,atom,proton affinity (kJ/mol)
N#CCC(=[OH+])Oc1ccccc1,O,791.0
[NH+]#CCC(=O)Oc1ccccc1,N,787.9
N#CCC(=O)[OH+]c1ccccc1,O,718.4

### O=CCNC(=O)C(Cl)CCO

ion formed,atom,proton affinity (kJ/mol)
O=CCNC(=[OH+])C(Cl)CCO,O,918.5

### C=Cc1ccnc(OC(C)=O)n1

ion formed,atom,proton affinity (kJ/mol)
C=Cc1cc[nH+]c(OC(C)=O)n1,N,933.7
C=Cc1ccnc(OC(C)=O)[nH+]1,N,926.5

### Cc1ccc(C=COCN)cc1

ion formed,atom,proton affinity (kJ/mol)
Cc1ccc(C=COC[NH3+])cc1,N,908.8

### CN(c1ccns1)C1(N)NCCCC(S)O1

ion formed,atom,proton affinity (kJ/mol)
CN(c1cc[nH+]s1)C1(N)NCCCC(S)O1,N,987.9
C[NH+](c1ccns1)C1(N)NCCCC(S)O1,N,937.4
CN(c1ccns1)C1(N)[NH2+]CCCC(S)O1,N,932.5
CN(c1ccns1)C1([NH3+])NCCCC(S)O1,N,922.3

### C#CCC(=O)C=CCC#N

ion formed,atom,proton affinity (kJ/mol)
C#CCC(=[OH+])C=CCC#N,O,839.2
C#CCC(=O)C=CCC#[NH+],N,787.9

### CC(C)c1ccc(C(N)=O)nc1

ion formed,atom,proton affinity (kJ/mol)
CC(C)c1ccc(C(N)=O)[nH+]c1,N,938.2
CC(C)c1ccc(C(N)=[OH+])nc1,O,911.2

### COC(=O)C(N)SC

ion formed,atom,proton affinity (kJ/mol)
COC(=O)C([NH3+])SC,N,903.4
COC(=[OH+])C(N)SC,O,861.2

### C=CC(S)CC(C=C)OC(F)(F)F

ion formed,atom,proton affinity (kJ/mol)
C=CC([SH2+])CC(C=C)OC(F)(F)F,S,818.7